**Geometry and vibrations, computed (isolated molecules, Å, at the energy minimum)**

CCOC(=O)[C@@H](O)Cc1ccccc1, C11H14O3

Vibrational wavenumbers, cm⁻¹: 24, 45, 53, 87, 111, 116, 152, 207, 256, 268, 328, 362, 374, 401, 415, 441, 484, 500, 602, 629, 664, 712, 762, 777, 816, 850, 861, 898, 918, 925, 952, 988, 1006, 1017, 1025, 1052, 1069, 1096, 1129, 1148, 1173, 1188, 1200, 1217, 1232, 1258, 1291, 1307, 1325, 1337, 1365, 1383, 1403, 1434, 1468, 1484, 1492, 1496, 1507, 1526, 1534, 1632, 1655, 1785, 3035, 3052, 3062, 3070, 3114, 3115, 3134, 3142, 3168, 3181, 3189, 3198, 3207, 3738
Zero-point energy: 6.361 eV
Entropy at 298.15 K (vibrations below 60 cm^-1 counted as 60): 488.0 J/(mol K)
Rotational constants (GHz): 0.937, 0.539, 0.411

28
CCOC(=O)[C@@H](O)Cc1ccccc1
H 3.138 -2.986 0.791
H 2.817 0.394 -1.816
H -0.051 1.381 1.759
C 1.130 -0.262 1.062
H -2.717 2.992 -1.561
H -1.497 -2.223 1.353
O -1.851 -1.329 -0.442
C 1.719 -1.488 1.370
C -1.952 0.990 -1.711
C -1.667 -0.325 0.202
H -1.167 0.425 -2.213
C -1.933 2.449 -2.084
H -2.095 2.554 -3.155
H -2.906 0.519 -1.936
C 3.085 -1.364 -0.613
C 1.537 0.406 -0.094
O -1.723 0.911 -0.288
H 3.841 -1.789 -1.258
H -2.086 0.229 2.208
O -1.337 -1.674 2.132
H 1.092 1.363 -0.337
C -1.322 -0.346 1.678
C 0.043 0.309 1.930
C 2.508 -0.139 -0.927
H -0.974 2.899 -1.836
C 2.689 -2.036 0.539
H 0.272 0.153 2.984
H 1.408 -2.013 2.262

COC(=O)[C@@]12NCNC[C@@H]1N[C@@H]2[C@@H](O)[C@H](O)CN, C10H20N4O4

Vibrational wavenumbers, cm⁻¹: 46, 47, 57, 80, 81, 131, 150, 152, 161, 173, 192, 210, 229, 253, 265, 290, 302, 310, 364, 400, 403, 425, 464, 476, 498, 528, 542, 640, 695, 697, 713, 760, 796, 799, 810, 836, 875, 881, 885, 911, 943, 953, 988, 1007, 1017, 1032, 1043, 1070, 1083, 1092, 1106, 1128, 1136, 1155, 1183, 1185, 1192, 1202, 1222, 1229, 1242, 1252, 1271, 1286, 1289, 1308, 1328, 1360, 1365, 1372, 1384, 1394, 1397, 1404, 1412, 1416, 1445, 1478, 1479, 1484, 1493, 1497, 1498, 1502, 1507, 1518, 1692, 1772, 2980, 2997, 3006, 3023, 3033, 3068, 3088, 3092, 3093, 3094, 3110, 3153, 3184, 3452, 3470, 3486, 3515, 3569, 3600, 3845
Zero-point energy: 8.939 eV
Entropy at 298.15 K (vibrations below 60 cm^-1 counted as 60): 567.8 J/(mol K)
Rotational constants (GHz): 0.545, 0.340, 0.272

38
COC(=O)[C@@]12NCNC[C@@H]1N[C@@H]2[C@@H](O)[C@H](O)CN
H -2.170 2.865 2.495
H 0.393 2.256 3.081
O -0.620 0.522 -3.136
H 0.677 -3.367 -0.084
C -0.120 0.341 0.395
H -1.423 1.181 4.305
H 2.685 -1.944 -1.643
H 2.773 -2.351 0.065
C 0.068 -2.581 -1.841
H -2.224 0.461 0.224
N 0.999 -0.450 0.987
H -1.417 -1.185 -1.886
C 2.095 -2.034 -0.728
O -1.725 -1.219 1.332
N 1.094 -3.069 -0.958
H 1.228 2.169 -4.054
C -0.912 0.743 3.443
N 0.432 1.292 3.386
O 0.978 1.667 -2.054
H 0.554 -2.288 -2.779
H 0.585 -1.317 1.324
H 0.134 1.401 0.398
H 0.990 0.785 2.707
H -0.644 -3.374 -2.057
H 2.259 0.106 -0.601
C -1.814 0.967 2.227
O -1.788 2.327 1.799
H -1.553 -1.699 0.504
C -1.505 0.135 0.988
H -0.855 -0.330 3.631
H -0.058 3.048 -3.209
C 0.121 0.653 -2.191
C 0.155 -0.289 -1.007
C 1.527 -0.672 -0.388
H 1.652 3.400 -2.830
C 0.942 2.633 -3.114
N -0.680 -1.463 -1.246
H -2.832 0.681 2.514

COC(=O)[C@@]12NCNC[C@@H]1N[C@@H]2[C@H](O)[C@H](O)CN, C10H20N4O4

Vibrational wavenumbers, cm⁻¹: 42, 44, 68, 90, 102, 119, 144, 156, 165, 182, 203, 231, 238, 272, 289, 301, 317, 330, 365, 396, 400, 427, 468, 514, 539, 557, 598, 613, 684, 696, 722, 750, 783, 809, 820, 841, 859, 868, 893, 936, 952, 974, 998, 1000, 1005, 1012, 1029, 1062, 1078, 1094, 1108, 1128, 1139, 1160, 1185, 1185, 1187, 1212, 1220, 1229, 1250, 1273, 1276, 1289, 1297, 1316, 1326, 1342, 1351, 1362, 1370, 1394, 1401, 1413, 1416, 1433, 1462, 1475, 1477, 1483, 1495, 1499, 1506, 1506, 1508, 1519, 1660, 1778, 2994, 3006, 3016, 3031, 3033, 3065, 3068, 3090, 3092, 3102, 3105, 3147, 3179, 3459, 3511, 3516, 3532, 3552, 3606, 3702
Zero-point energy: 8.956 eV
Entropy at 298.15 K (vibrations below 60 cm^-1 counted as 60): 558.4 J/(mol K)
Rotational constants (GHz): 0.576, 0.382, 0.292

38
COC(=O)[C@@]12NCNC[C@@H]1N[C@@H]2[C@H](O)[C@H](O)CN
C 0.358 0.588 2.198
H -3.044 1.824 0.905
N -1.672 2.031 2.454
C 1.061 0.412 -2.201
H 2.137 -1.308 -1.502
H 1.927 -0.239 0.360
C -2.245 1.258 1.379
C 1.356 1.318 -1.012
C -0.633 1.259 3.126
C -0.161 0.101 0.812
H 1.846 -1.110 -4.393
H -1.370 -3.511 -0.489
O -1.682 -1.703 0.481
H -2.999 -3.198 0.177
H 0.859 -0.234 2.710
H 2.397 1.644 -1.104
H -1.670 0.524 -0.468
H -1.287 2.888 2.075
H 1.050 1.054 -3.090
C 2.095 -0.688 -2.397
O 0.484 -2.213 0.765
O -0.217 -0.191 -2.041
H 3.082 -0.245 -2.558
H 2.105 -2.434 -3.484
H -0.281 2.238 -0.656
C 1.223 0.591 0.314
O 0.572 2.494 -1.048
N -1.251 0.949 0.349
H -1.642 -3.629 1.257
C -1.933 -3.107 0.349
H -0.208 -0.930 -2.665
N 1.639 -1.538 -3.500
N 1.403 1.424 1.538
H -1.132 0.485 3.714
H -0.096 1.902 3.825
C -0.393 -1.389 0.679
H 0.997 2.333 1.324
H -2.676 0.352 1.819

COC(=O)[C@@]12NCNC[C@@H]1N[C@H]2[C@@H](O)[C@@H](O)CN, C10H20N4O4

Vibrational wavenumbers, cm⁻¹: 43, 59, 66, 84, 88, 107, 145, 152, 167, 181, 208, 220, 253, 269, 290, 295, 307, 341, 360, 390, 399, 449, 468, 478, 502, 521, 541, 570, 681, 726, 745, 774, 805, 806, 821, 828, 853, 868, 898, 931, 958, 979, 985, 1000, 1012, 1021, 1031, 1046, 1065, 1103, 1108, 1116, 1147, 1161, 1172, 1185, 1186, 1199, 1206, 1226, 1242, 1255, 1272, 1288, 1293, 1302, 1322, 1345, 1352, 1361, 1379, 1397, 1403, 1410, 1425, 1430, 1442, 1475, 1478, 1483, 1491, 1496, 1500, 1507, 1510, 1516, 1651, 1780, 2976, 3026, 3031, 3067, 3074, 3084, 3090, 3092, 3095, 3097, 3107, 3154, 3180, 3484, 3502, 3506, 3510, 3584, 3587, 3769
Zero-point energy: 8.953 eV
Entropy at 298.15 K (vibrations below 60 cm^-1 counted as 60): 563.6 J/(mol K)
Rotational constants (GHz): 0.611, 0.318, 0.261

38
COC(=O)[C@@]12NCNC[C@@H]1N[C@H]2[C@@H](O)[C@@H](O)CN
H 0.442 -2.579 -2.653
H -1.935 1.834 0.880
H 1.301 -0.595 1.710
N 1.595 0.852 0.205
N -0.316 -0.057 -3.856
O 1.315 -2.227 -2.859
H 1.146 1.111 -2.925
C -1.824 -2.818 1.592
H 0.784 -1.617 -0.357
H -0.345 -0.879 -4.447
N 0.600 2.545 2.824
H -1.197 1.636 3.245
C -1.440 -0.547 1.259
H 0.985 3.208 2.161
H 2.369 -0.759 -1.915
C 1.356 -0.928 -2.282
C -0.413 0.522 0.945
C 1.322 1.280 2.750
N -0.952 1.858 1.131
H 1.047 0.696 3.633
C -0.793 2.338 2.503
H -2.552 -2.624 2.374
O -0.885 -1.738 1.503
H 2.395 1.468 2.810
C 1.019 0.440 1.526
H -1.235 -3.699 1.822
C 1.054 0.112 -3.350
H -2.332 -2.930 0.638
H -0.575 0.725 -4.441
H -1.334 3.277 2.594
O -2.629 -0.343 1.270
C 0.405 -0.898 -1.084
O -0.885 -1.371 -1.459
H -0.110 1.200 -1.132
H -1.134 -0.842 -2.237
H 1.808 0.016 -4.136
C 0.298 0.467 -0.437
H 1.645 1.866 0.195

COC(=O)[C@@]12NCNC[C@H]1N[C@@H]2[C@@H](O)[C@@H](O)CN, C10H20N4O4

Vibrational wavenumbers, cm⁻¹: 32, 40, 57, 85, 107, 125, 158, 159, 174, 202, 212, 216, 252, 261, 295, 310, 342, 345, 367, 380, 418, 444, 471, 495, 512, 528, 537, 585, 601, 668, 720, 748, 766, 786, 815, 860, 890, 901, 938, 945, 963, 966, 1006, 1010, 1021, 1048, 1063, 1077, 1089, 1099, 1109, 1121, 1153, 1162, 1172, 1186, 1187, 1202, 1217, 1230, 1237, 1256, 1266, 1282, 1300, 1308, 1320, 1338, 1347, 1361, 1364, 1393, 1400, 1404, 1423, 1454, 1462, 1471, 1476, 1496, 1498, 1505, 1509, 1511, 1515, 1517, 1657, 1800, 2957, 2985, 2994, 3016, 3028, 3061, 3064, 3081, 3081, 3114, 3146, 3147, 3179, 3470, 3506, 3519, 3522, 3544, 3593, 3662
Zero-point energy: 8.949 eV
Entropy at 298.15 K (vibrations below 60 cm^-1 counted as 60): 558.4 J/(mol K)
Rotational constants (GHz): 0.647, 0.289, 0.264

38
COC(=O)[C@@]12NCNC[C@H]1N[C@@H]2[C@@H](O)[C@@H](O)CN
H 1.227 -1.455 0.272
H -4.020 -0.366 -0.582
O 0.041 1.249 2.472
H -1.760 -2.475 2.187
H 0.856 2.075 4.119
C -0.774 0.195 0.549
H 0.642 1.747 -0.299
N -3.001 -1.469 0.874
N -0.545 -1.107 1.155
H -0.044 3.227 3.091
H -1.340 1.280 -2.151
C -1.005 1.265 1.619
O 2.101 -1.043 0.214
H 0.120 -1.009 1.918
C 2.198 -0.349 -1.015
C 2.988 -1.218 -1.991
C -1.864 -1.476 1.769
C -3.225 -0.202 0.143
H -1.645 -0.798 -1.078
H 2.753 0.578 -0.829
H -0.931 2.081 4.107
O -1.930 2.022 1.736
O 0.897 0.757 -2.756
C 0.817 0.017 -1.551
C -0.031 2.226 3.515
H 2.376 -2.083 -2.252
H 3.871 -1.588 -1.464
H -2.899 -2.222 0.205
C -1.880 0.093 -0.484
H 4.027 0.197 -3.053
N -1.317 1.295 -1.138
H 0.278 -0.927 -1.724
N 3.304 -0.490 -3.227
H -2.094 -0.784 2.588
H -3.535 0.572 0.839
H 1.657 0.406 -3.254
H 3.665 -1.122 -3.927
C 0.024 0.898 -0.596

CC(=O)C1=C[C@@H](P(C)C)C1, C8H13OP

Vibrational wavenumbers, cm⁻¹: 40, 51, 68, 90, 145, 172, 183, 196, 209, 257, 292, 346, 354, 427, 537, 581, 621, 647, 695, 730, 819, 850, 880, 899, 927, 940, 950, 967, 978, 999, 1041, 1095, 1121, 1176, 1201, 1222, 1264, 1316, 1331, 1348, 1403, 1463, 1465, 1474, 1475, 1478, 1483, 1488, 1635, 1733, 3028, 3034, 3043, 3046, 3074, 3116, 3117, 3119, 3126, 3127, 3128, 3164, 3193
Zero-point energy: 5.169 eV
Entropy at 298.15 K (vibrations below 60 cm^-1 counted as 60): 462.6 J/(mol K)
Rotational constants (GHz): 2.520, 0.570, 0.550

23
CC(=O)C1=C[C@@H](P(C)C)C1
H -1.203 2.431 -1.567
C 1.529 -1.976 2.658
C 1.259 -0.540 2.290
C -1.253 1.807 -2.460
P -0.982 0.031 -2.078
O 1.248 0.352 3.117
H 1.743 -2.044 3.720
C 0.600 0.182 -1.135
C 0.946 -0.990 -0.246
H 1.375 0.424 -1.867
H -2.060 -1.153 -0.247
H 0.662 -2.591 2.417
H -3.197 -0.158 -1.151
H -0.237 1.545 0.474
C 0.996 -0.245 0.875
H -0.501 2.144 -3.173
C 0.685 1.054 0.169
C -2.197 -0.180 -0.718
H -2.231 1.930 -2.923
H 2.372 -2.360 2.083
H -2.131 0.596 0.045
H 1.493 1.784 0.170
H 1.087 -2.042 -0.454